# Calculated reaction enthalpies from bond strengths (gas phase, 298.15 K, bond dissociation enthalpies in kcal/mol, ±0.5 kcal/mol)

O=C1C=CC(=O)O1 + BrBr (bromine) -> O=C1C=C(Br)C(=O)O1 + Br (hydrogen bromide): ΔH -7.5 kcal/mol
  broken: C-H in O=C1C=CC(=O)O1 118.9, Br-Br in BrBr (bromine) 46.0
  formed: C-Br in O=C1C=C(Br)C(=O)O1 85.2, H-Br in Br (hydrogen bromide) 87.2